Geometry and vibrations, calculated (isolated molecules, Å, at the energy minimum):

O[C@@H]1CCCC[C@@H]1O, C6H12O2:

Harmonic vibrations (cm^-1): 146, 185, 244, 263, 304, 369, 381, 413, 451, 497, 599, 673, 793, 833, 869, 903, 931, 982, 1016, 1047, 1074, 1097, 1107, 1148, 1168, 1181, 1262, 1266, 1283, 1304, 1344, 1365, 1375, 1387, 1395, 1417, 1428, 1451, 1482, 1490, 1495, 1506, 2994, 3011, 3019, 3027, 3037, 3047, 3079, 3087, 3092, 3099, 3805, 3848
Zero-point energy: 113.0 kcal/mol
Entropy at 298.15 K (vibrations below 60 cm^-1 counted as 60): 356.0 J/(mol K)
Rotational constants (GHz): 2.888, 1.995, 1.450

20
C6H12O2
C -1.236 -0.244 -0.398
H 0.653 -2.589 -1.439
H 1.195 0.048 1.860
C -1.204 0.814 0.690
H -2.163 -0.823 -0.330
H 2.242 1.079 0.901
C 0.135 1.544 0.731
H 2.074 -1.203 -0.101
O -0.168 -2.099 -1.366
C 1.265 -0.478 -0.228
H -1.035 -0.274 -2.310
H -0.199 -1.765 0.679
H -2.022 1.513 0.516
H 0.266 2.101 -0.198
H -1.389 0.327 1.651
C -0.067 -1.208 -0.256
O -1.178 0.415 -1.653
C 1.285 0.556 0.895
H 0.137 2.267 1.547
H 1.408 0.017 -1.190

O[C@@H]1CCCC[C@H]1O, C6H12O2:

Harmonic vibrations (cm^-1): 135, 188, 245, 273, 327, 355, 380, 424, 448, 467, 538, 572, 798, 859, 869, 905, 945, 968, 1057, 1063, 1094, 1107, 1125, 1132, 1165, 1188, 1258, 1267, 1287, 1302, 1342, 1360, 1368, 1378, 1386, 1397, 1436, 1453, 1494, 1495, 1499, 1511, 2978, 3002, 3024, 3029, 3030, 3039, 3075, 3084, 3088, 3099, 3814, 3849
Zero-point energy: 112.9 kcal/mol
Entropy at 298.15 K (vibrations below 60 cm^-1 counted as 60): 357.8 J/(mol K)
Rotational constants (GHz): 2.831, 1.965, 1.252

20
C6H12O2
C -0.806 0.466 0.698
H -1.055 1.399 0.177
H 1.539 -0.714 -2.204
H 2.508 0.428 -0.190
C 1.437 0.446 -0.389
O -1.401 0.467 1.994
C 0.691 0.452 0.930
H -2.317 -0.698 -0.295
H 0.927 -0.464 1.489
H 0.504 1.650 2.423
O 1.098 1.588 1.669
H 1.305 -1.671 -0.754
H 1.221 1.383 -0.908
C -0.495 -0.744 -1.471
H -2.347 0.594 1.897
H -0.794 -1.616 -2.054
C -1.236 -0.727 -0.137
C 1.014 -0.740 -1.249
H -0.776 0.138 -2.054
H -1.016 -1.637 0.426

C[C@@H]1C[C@@H](c2ccccc2)CCC1=O, C13H16O:

Harmonic vibrations (cm^-1): 33, 51, 87, 114, 152, 213, 220, 261, 287, 289, 344, 410, 422, 471, 491, 535, 574, 627, 629, 711, 712, 730, 771, 808, 857, 874, 893, 903, 926, 952, 987, 992, 1005, 1018, 1024, 1039, 1053, 1064, 1096, 1135, 1142, 1166, 1174, 1200, 1202, 1232, 1272, 1283, 1289, 1310, 1340, 1351, 1353, 1362, 1366, 1383, 1406, 1412, 1475, 1487, 1489, 1503, 1507, 1512, 1534, 1632, 1654, 1768, 3021, 3028, 3032, 3037, 3042, 3072, 3076, 3088, 3117, 3119, 3124, 3168, 3172, 3186, 3195, 3207
Zero-point energy: 163.3 kcal/mol
Entropy at 298.15 K (vibrations below 60 cm^-1 counted as 60): 461.5 J/(mol K)
Rotational constants (GHz): 1.737, 0.356, 0.337

30
C13H16O
H -0.058 1.420 4.249
H -1.861 0.068 0.249
H 2.295 1.642 -0.082
H -1.366 -0.730 -3.941
C -1.454 -2.059 -1.564
C 1.546 2.328 3.149
C -1.670 -0.576 -1.798
C -0.984 -0.153 -3.100
H -2.746 -0.442 -1.918
C 0.237 -0.120 -0.153
C -0.092 -2.460 -1.043
H -0.117 -3.523 -0.810
H -1.177 0.902 -3.293
H -0.812 0.024 2.376
C 0.690 0.732 1.006
C -1.185 0.241 -0.593
H 0.096 -0.291 -3.057
H -0.360 -1.836 1.002
C 0.459 1.473 3.302
C 0.310 -1.614 0.167
H 0.635 -2.307 -1.845
H 0.920 0.079 -0.984
C 1.777 1.593 0.867
H 1.317 -1.880 0.491
H 3.050 3.047 1.798
C 0.036 0.683 2.240
H 1.876 2.941 3.976
O -2.323 -2.874 -1.786
H -1.243 1.305 -0.830
C 2.204 2.386 1.927

C[C@@H]1C[C@H](c2ccccc2)CCC1=O, C13H16O:

Harmonic vibrations (cm^-1): 34, 56, 81, 118, 159, 210, 241, 255, 280, 301, 346, 395, 411, 449, 493, 539, 576, 615, 628, 707, 712, 736, 772, 815, 858, 863, 902, 906, 927, 952, 987, 991, 1005, 1014, 1020, 1051, 1082, 1094, 1100, 1130, 1138, 1161, 1173, 1192, 1201, 1223, 1244, 1280, 1288, 1308, 1326, 1346, 1351, 1360, 1373, 1395, 1405, 1419, 1478, 1488, 1489, 1497, 1502, 1505, 1533, 1632, 1653, 1771, 3001, 3005, 3023, 3029, 3037, 3046, 3077, 3089, 3119, 3121, 3134, 3168, 3172, 3186, 3195, 3208
Zero-point energy: 163.2 kcal/mol
Entropy at 298.15 K (vibrations below 60 cm^-1 counted as 60): 461.8 J/(mol K)
Rotational constants (GHz): 1.698, 0.347, 0.332

30
C13H16O
C 0.118 1.498 0.060
H 0.840 -1.901 2.358
H -0.304 -0.862 -1.335
H -2.732 -2.706 -0.913
H 1.997 0.098 1.476
C -0.789 -0.814 -0.355
H -1.855 -4.131 -0.333
H 2.277 -2.424 1.467
C 0.031 0.083 0.574
H 0.322 5.153 -1.244
H -1.453 -2.165 1.159
C -0.408 2.553 0.804
H -0.481 0.117 1.542
C 0.265 4.137 -0.881
H 1.135 0.986 -1.766
C 1.415 -0.530 0.802
H -0.879 2.345 1.756
C -0.944 -2.240 0.190
C 0.720 1.787 -1.167
H -0.750 4.666 0.935
C 1.304 -1.948 1.369
O 0.822 -3.854 0.011
H 1.263 3.297 -2.586
C -1.743 -3.130 -0.743
C -0.336 3.863 0.341
C 0.434 -2.807 0.482
H -1.237 -3.225 -1.703
H -1.778 -0.380 -0.515
C 0.793 3.093 -1.634
H 1.954 -0.562 -0.149

C[C@@H]1CCC[C@@H](C(=O)Oc2cccc(Cl)c2)C1, C14H17ClO2:

Harmonic vibrations (cm^-1): 11, 29, 41, 64, 111, 131, 187, 204, 223, 234, 256, 276, 303, 320, 368, 407, 429, 438, 451, 469, 473, 550, 559, 625, 635, 691, 706, 778, 788, 792, 847, 874, 876, 888, 893, 899, 914, 948, 983, 989, 991, 1009, 1019, 1062, 1088, 1094, 1113, 1123, 1135, 1146, 1165, 1179, 1198, 1235, 1240, 1268, 1290, 1297, 1318, 1332, 1342, 1349, 1373, 1382, 1387, 1405, 1412, 1414, 1463, 1479, 1489, 1496, 1504, 1506, 1506, 1512, 1636, 1640, 1809, 3002, 3014, 3018, 3024, 3030, 3039, 3042, 3068, 3078, 3087, 3099, 3109, 3110, 3198, 3218, 3219, 3224
Zero-point energy: 178.2 kcal/mol
Entropy at 298.15 K (vibrations below 60 cm^-1 counted as 60): 526.9 J/(mol K)
Rotational constants (GHz): 0.891, 0.190, 0.175

34
C14H17ClO2
H 2.676 -1.329 1.189
H 3.351 2.619 -2.082
C 2.254 1.001 -1.147
C -5.117 -0.316 0.828
C 3.186 1.549 -2.215
H 2.320 0.847 2.323
C 1.900 0.667 1.332
H 3.798 0.800 0.333
C -3.244 -1.295 -0.350
H 1.101 -2.203 -0.416
O -0.760 -0.020 -1.314
C -0.298 -0.663 -0.414
C 2.012 -0.493 -1.362
H -6.173 -0.115 0.914
C 1.139 -1.118 -0.277
H 2.776 1.392 -3.213
H -5.276 -1.393 -1.014
H 1.563 -0.656 -2.343
C -4.605 -1.034 -0.248
H 1.062 -1.258 1.882
H 2.978 -1.009 -1.355
H 4.158 1.053 -2.169
H -2.201 0.253 2.488
C 1.707 -0.830 1.117
H 1.290 1.511 -1.231
H 2.935 2.328 0.409
C -2.400 -0.823 0.643
O -1.044 -1.119 0.637
Cl -4.860 1.033 3.152
H -2.842 -1.847 -1.185
C -2.878 -0.102 1.725
C -4.243 0.141 1.803
H 0.928 1.170 1.306
C 2.804 1.255 0.254

C[C@@H]1CCC[C@H](C(=O)Oc2cccc(Cl)c2)C1, C14H17ClO2:

Harmonic vibrations (cm^-1): 13, 30, 40, 67, 120, 140, 156, 186, 216, 235, 248, 270, 293, 320, 351, 402, 415, 431, 442, 450, 453, 520, 566, 595, 687, 692, 723, 768, 796, 802, 854, 862, 878, 892, 902, 914, 925, 948, 985, 989, 996, 1010, 1019, 1067, 1092, 1094, 1114, 1120, 1129, 1152, 1179, 1180, 1203, 1240, 1248, 1286, 1292, 1295, 1306, 1332, 1340, 1348, 1354, 1383, 1387, 1403, 1412, 1418, 1464, 1486, 1490, 1496, 1504, 1507, 1509, 1512, 1634, 1640, 1815, 2996, 3008, 3015, 3022, 3027, 3037, 3045, 3069, 3081, 3081, 3093, 3100, 3110, 3198, 3219, 3221, 3227
Zero-point energy: 178.1 kcal/mol
Entropy at 298.15 K (vibrations below 60 cm^-1 counted as 60): 530.1 J/(mol K)
Rotational constants (GHz): 1.053, 0.154, 0.153

34
C14H17ClO2
H 0.228 -0.898 1.429
H 2.851 3.288 0.978
Cl -1.900 -3.638 -5.138
H 1.692 -0.032 -0.350
O -1.017 1.274 -1.301
H 1.416 2.407 2.789
H 3.394 1.667 0.586
H 1.609 2.375 -0.986
C -0.295 0.417 -0.878
C 1.363 -0.123 3.802
H 3.074 1.882 3.031
H 2.219 -0.041 4.473
C 0.893 0.613 0.026
C 1.726 0.324 2.394
H -4.882 -1.196 -2.212
C -3.584 -2.279 -3.523
O -0.458 -0.914 -1.148
H 1.022 -1.158 3.813
H 2.544 -0.307 2.026
C 2.207 1.773 2.376
C 2.543 2.242 0.965
H -3.048 -0.325 -0.790
C -2.264 -2.605 -3.798
C -2.836 -0.966 -1.632
C -1.222 -2.122 -3.019
H -0.302 0.739 1.815
C 0.543 0.147 1.446
H 0.562 0.499 4.204
H -0.196 -2.377 -3.235
C -1.527 -1.305 -1.942
C 1.355 2.063 0.028
C -3.858 -1.457 -2.435
H -4.376 -2.664 -4.147
H 0.525 2.696 0.351